## Reaction enthalpies from bond strengths, computed (isolated molecules, 298.15 K, bond dissociation enthalpies in kJ/mol, from a machine-learned potential, ±2 kJ/mol)

C#CCCCCC#C + hydrogen fluoride, F → C#CCCCF + propyne, C#CC; broken C-C in C#CCCCCC#C 330, F-H in hydrogen fluoride, F 570; formed C-F in C#CCCCF 475, C-H in propyne, C#CC 383; ΔH 900 - 858 = 42 kJ/mol

C#CCCCCCO + hydrogen bromide, Br → C#CCCCCBr + methanol, CO; broken C-C in C#CCCCCCO 361, Br-H in hydrogen bromide, Br 365; formed C-Br in C#CCCCCBr 300, C-H in methanol, CO 402; ΔH 726 - 702 = 24 kJ/mol